Geometry, calculated (gas phase, Å, at the energy minimum)

42
C14H20N6O2
O 5.83 -4.13 4.43
C -4.31 0.33 -2.64
N 1.30 -2.60 1.20
C 2.79 -0.69 1.20
H -0.29 -1.41 -0.24
H 3.95 2.06 1.73
H -3.56 0.06 -3.38
H -3.13 3.54 -2.13
H 3.71 -4.55 3.46
C 1.59 -1.35 0.81
C 0.56 -0.76 -0.03
H -3.18 2.39 -0.01
C 3.65 -1.41 2.02
O -1.52 0.00 -1.51
N 4.20 1.23 1.20
C -4.42 1.85 -2.57
H -2.34 2.20 -2.93
H -0.05 1.16 -2.28
H 2.34 1.02 0.21
C -2.59 1.94 -0.81
H -5.25 -0.11 -2.95
H -3.75 -1.31 -1.34
H 4.74 1.51 0.40
H -2.50 0.10 0.31
H -4.71 -0.06 -0.56
H -5.18 2.13 -1.84
C -3.08 2.46 -2.17
C 3.27 -2.70 2.37
N 2.12 -3.28 1.97
C -0.47 0.93 -1.30
H -4.73 2.26 -3.53
C 4.09 -3.56 3.22
C -3.90 -0.23 -1.28
C -2.65 0.41 -0.73
H -0.83 2.16 0.43
N 3.04 0.57 0.78
N 5.22 -3.15 3.65
C -1.10 2.16 -0.62
H 4.58 -0.99 2.37
H -0.74 3.09 -1.07
H 6.66 -3.71 4.68
N 0.63 0.43 -0.49

Structure: NNc1cc(/C=N/O)nnc1/C=N/[C@@H]1C[C@H]2CCCC[C@H]2O1